Effects of one substituent (calculated, isolated molecules, 298.15 K, from a machine-learned potential, ±2 kJ/mol)

Bond dissociation enthalpy:

substituent: molecule, product, bond dissociation enthalpy (kJ/mol)
H: CC(C)c1ccn[nH]1, CC(C)c1[c]cn[nH]1 + [H], 503.0
hydroxymethyl: CC(C)c1cc(CO)n[nH]1, CC(C)c1[c]c(CO)n[nH]1 + [H], 503.9
carboxymethyl: CC(C)c1cc(CC(=O)O)n[nH]1, CC(C)c1[c]c(CC(=O)O)n[nH]1 + [H], 506.4
hydroxy: CC(C)c1cc(O)n[nH]1, CC(C)c1[c]c(O)n[nH]1 + [H], 508.4
methoxycarbonyl: COC(=O)c1cc(C(C)C)[nH]n1, COC(=O)c1[c]c(C(C)C)[nH]n1 + [H], 509.0
chloro: CC(C)c1cc(Cl)n[nH]1, CC(C)c1[c]c(Cl)n[nH]1 + [H], 509.1

methylthio: C=Cc1ccc(SC)o1, C=Cc1[c]cc(SC)o1 + [H], 500.7
cyclobutyl: C=Cc1ccc(C2CCC2)o1, C=Cc1[c]cc(C2CCC2)o1 + [H], 500.8
cyclopropyl: C=Cc1ccc(C2CC2)o1, C=Cc1[c]cc(C2CC2)o1 + [H], 500.8
tert-butyl: C=Cc1ccc(C(C)(C)C)o1, C=Cc1[c]cc(C(C)(C)C)o1 + [H], 500.9
aminomethyl: C=Cc1ccc(CN)o1, C=Cc1[c]cc(CN)o1 + [H], 500.9
acetamido: C=Cc1ccc(NC(C)=O)o1, C=Cc1[c]cc(NC(C)=O)o1 + [H], 501.3
mercapto: C=Cc1ccc(S)o1, C=Cc1[c]cc(S)o1 + [H], 501.3
acetoxy: C=Cc1ccc(OC(C)=O)o1, C=Cc1[c]cc(OC(C)=O)o1 + [H], 501.4
phosphonooxy: C=Cc1ccc(OP(=O)(O)O)o1, C=Cc1[c]cc(OP(=O)(O)O)o1 + [H], 501.8
H: 2-vinylfuran (C=Cc1ccco1), C=Cc1[c]cco1 + [H], 502.0
dimethylphosphoryl: C=Cc1ccc(P(C)(C)=O)o1, C=Cc1[c]cc(P(C)(C)=O)o1 + [H], 502.2
fluoro: C=Cc1ccc(F)o1, C=Cc1[c]cc(F)o1 + [H], 502.2
4-fluorophenyl: C=Cc1ccc(-c2ccc(F)cc2)o1, C=Cc1[c]cc(-c2ccc(F)cc2)o1 + [H], 502.3
chloromethyl: C=Cc1ccc(CCl)o1, C=Cc1[c]cc(CCl)o1 + [H], 502.6
formyl: C=Cc1ccc(C=O)o1, C=Cc1[c]cc(C=O)o1 + [H], 502.7
cyanomethyl: C=Cc1ccc(CC#N)o1, C=Cc1[c]cc(CC#N)o1 + [H], 502.9
methylsulfonyloxy: C=Cc1ccc(OS(C)(=O)=O)o1, C=Cc1[c]cc(OS(C)(=O)=O)o1 + [H], 503.1
carboxy: C=Cc1ccc(C(=O)O)o1, C=Cc1[c]cc(C(=O)O)o1 + [H], 503.2
phosphono: C=Cc1ccc(P(=O)(O)O)o1, C=Cc1[c]cc(P(=O)(O)O)o1 + [H], 503.4
methylsulfonyl: C=Cc1ccc(S(C)(=O)=O)o1, C=Cc1[c]cc(S(C)(=O)=O)o1 + [H], 503.6

Proton affinity:

substituent: molecule, product, proton affinity (kJ/mol)
cyano: C#Cc1cccc(NC(=O)CC#N)c1, C#Cc1cccc(NC(=[OH+])CC#N)c1, 833.7
nitro: C#Cc1cccc(NC(=O)C[N+](=O)[O-])c1, C#Cc1cccc(NC(=[OH+])C[N+](=O)[O-])c1, 842.3
trifluoromethyl: C#Cc1cccc(NC(=O)CC(F)(F)F)c1, C#Cc1cccc(NC(=[OH+])CC(F)(F)F)c1, 851.4
chloro: C#Cc1cccc(NC(=O)CCl)c1, C#Cc1cccc(NC(=[OH+])CCl)c1, 854.4
bromo: C#Cc1cccc(NC(=O)CBr)c1, C#Cc1cccc(NC(=[OH+])CBr)c1, 859.0
fluoro: C#Cc1cccc(NC(=O)CF)c1, C#Cc1cccc(NC(=[OH+])CF)c1, 862.9
methylsulfonyl: C#Cc1cccc(NC(=O)CS(C)(=O)=O)c1, C#Cc1cccc(NC(=[OH+])CS(C)(=O)=O)c1, 868.8
mercapto: C#Cc1cccc(NC(=O)CS)c1, C#Cc1cccc(NC(=[OH+])CS)c1, 879.2
hydroxy: C#Cc1cccc(NC(=O)CO)c1, C#Cc1cccc(NC(=[OH+])CO)c1, 879.7
H: C#Cc1cccc(NC(C)=O)c1, C#Cc1cccc(NC(C)=[OH+])c1, 880.7
ethynyl: C#CCC(=O)Nc1cccc(C#C)c1, C#CCC(=[OH+])Nc1cccc(C#C)c1, 881.2
formyl: C#Cc1cccc(NC(=O)CC=O)c1, C#Cc1cccc(NC(=[OH+])CC=O)c1, 884.0
methoxy: C#Cc1cccc(NC(=O)COC)c1, C#Cc1cccc(NC(=[OH+])COC)c1, 886.5
methylthio: C#Cc1cccc(NC(=O)CSC)c1, C#Cc1cccc(NC(=[OH+])CSC)c1, 890.2
carboxy: C#Cc1cccc(NC(=O)CC(=O)O)c1, C#Cc1cccc(NC(=[OH+])CC(=O)O)c1, 890.4
ethyl: C#Cc1cccc(NC(=O)CCC)c1, C#Cc1cccc(NC(=[OH+])CCC)c1, 891.1
vinyl: C#Cc1cccc(NC(=O)CC=C)c1, C#Cc1cccc(NC(=[OH+])CC=C)c1, 892.8
isopropyl: C#Cc1cccc(NC(=O)CC(C)C)c1, C#Cc1cccc(NC(=[OH+])CC(C)C)c1, 894.8
methyl: C#Cc1cccc(NC(=O)CC)c1, C#Cc1cccc(NC(=[OH+])CC)c1, 895.5
acetoxy: C#Cc1cccc(NC(=O)COC(C)=O)c1, C#Cc1cccc(NC(=[OH+])COC(C)=O)c1, 895.6
tert-butyl: C#Cc1cccc(NC(=O)CC(C)(C)C)c1, C#Cc1cccc(NC(=[OH+])CC(C)(C)C)c1, 899.7
phenyl: C#Cc1cccc(NC(=O)Cc2ccccc2)c1, C#Cc1cccc(NC(=[OH+])Cc2ccccc2)c1, 900.9
acetyl: C#Cc1cccc(NC(=O)CC(C)=O)c1, C#Cc1cccc(NC(=[OH+])CC(C)=O)c1, 901.7
cyclopropyl: C#Cc1cccc(NC(=O)CC2CC2)c1, C#Cc1cccc(NC(=[OH+])CC2CC2)c1, 902.0
methoxycarbonyl: C#Cc1cccc(NC(=O)CC(=O)OC)c1, C#Cc1cccc(NC(=[OH+])CC(=O)OC)c1, 903.7
amino: C#Cc1cccc(NC(=O)CN)c1, C#Cc1cccc(NC(=[OH+])CN)c1, 909.0
hydroxymethyl: C#Cc1cccc(NC(=O)CCO)c1, C#Cc1cccc(NC(=[OH+])CCO)c1, 912.0
carbamoyl: C#Cc1cccc(NC(=O)CC(N)=O)c1, C#Cc1cccc(NC(=[OH+])CC(N)=O)c1, 912.8
acetamido: C#Cc1cccc(NC(=O)CNC(C)=O)c1, C#Cc1cccc(NC(=[OH+])CNC(C)=O)c1, 917.0
aminomethyl: C#Cc1cccc(NC(=O)CCN)c1, C#Cc1cccc(NC(=[OH+])CCN)c1, 947.3